**Computed geometry of ON[C@H]1CN[C@H]2CCC[C@H]2C1, C8H16N2O (gas phase, Å, at the energy minimum)**

27
ON[C@H]1CN[C@H]2CCC[C@H]2C1
O 2.83 0.88 -2.65
N 1.60 0.17 -2.40
C 1.39 0.13 -0.96
C 0.94 1.50 -0.46
N 0.61 1.52 0.96
C -0.28 0.45 1.38
C -1.75 0.69 0.98
C -2.39 -0.70 0.86
C -1.26 -1.71 1.15
C 0.03 -0.95 0.84
C 0.32 -0.90 -0.66
H 2.57 1.56 -3.26
H 1.81 -0.77 -2.71
H 2.32 -0.14 -0.44
H 1.71 2.24 -0.64
H 0.06 1.79 -1.04
H 1.47 1.48 1.50
H -0.23 0.41 2.47
H -2.25 1.32 1.71
H -1.78 1.23 0.03
H -2.78 -0.86 -0.15
H -3.22 -0.84 1.54
H -1.27 -1.98 2.21
H -1.36 -2.64 0.58
H 0.89 -1.38 1.35
H -0.59 -0.63 -1.21
H 0.62 -1.89 -1.01

Rotational constants (GHz): 2.265, 0.703, 0.619